**Isomers of C8H11N, calculated (isolated molecules, 298.15 K, ±0.19 kcal/mol)**

isomer	enthalpy above the lowest of these (kcal/mol)
C=CC[N@@]1C[C@@H]1C#CC	0.0
C=CC[N@@]1C[C@H]1C#CC	0.3